**Bonds broken and formed (computed, isolated molecules, 298.15 K, bond dissociation enthalpies in kJ/mol, from a machine-learned potential, ±2 kJ/mol)**

C#CCC(F)CC(=C)C + chloromethane (CCl) -> methane (C) + C#CCC(F)CC(=C)CCl; broken H-C in C#CCC(F)CC(=C)C 369.3, C-Cl in chloromethane (CCl) 349.7; formed H-C in methane (C) 438.0, C-Cl in C#CCC(F)CC(=C)CCl 296.1; ΔH 719.0 - 734.1 = -15.1 kJ/mol

C#CCC(F)CC(C)C + methane (C) -> CCC(F)CC(C)C + acetylene (C#C); broken C-C in C#CCC(F)CC(C)C 527.9, C-H in methane (C) 438.0; formed C-C in CCC(F)CC(C)C 381.0, C-H in acetylene (C#C) 557.2; ΔH 965.9 - 938.2 = 27.7 kJ/mol

C#CCCC(F)CCl + chlorine (ClCl) -> FC(Cl)CCl + C#CCCCl; broken C-C in C#CCCC(F)CCl 383.8, Cl-Cl in chlorine (ClCl) 242.0; formed C-Cl in FC(Cl)CCl 348.3, C-Cl in C#CCCCl 356.3; ΔH 625.8 - 704.6 = -78.8 kJ/mol